# Calculated electron affinities of radicals (gas phase, 298.15 K, from a machine-learned potential, ±1.9 kJ/mol)

radical: anion | electron affinity (kJ/mol)
C=C(C)CC([O])(O)CF: C=C(C)CC([O-])(O)CF | 272
C=CC(C)([O])O: C=CC(C)([O-])O | 246
C=CC([O])(O)CCF: C=CC([O-])(O)CCF | 280
C=CC([O])(O)CCl: C=CC([O-])(O)CCl | 294
CC#CC([O])(O)CSC: CC#CC([O-])(O)CSC | 282
[CH2]C(=O)C(C)(O)O: [CH2-]C(=O)C(C)(O)O | 237
[CH2]C(=O)C(O)(O)CBr: [CH2-]C(=O)C(O)(O)CBr | 260
[CH2]C(=O)NC(C)(O)O: [CH2-]C(=O)NC(C)(O)O | 213
CC(=O)NC(C)([O])O: CC(=O)NC(C)([O-])O | 310